Isomers of C13H12F3N, computed (gas phase, 298.15 K, from a machine-learned potential, ±0.3 kcal/mol)

isomer,relative enthalpy (kcal/mol)
N#Cc1ccc([C@@H]2CC[C@H](C(F)(F)F)C2)cc1,0.0
N#Cc1ccc([C@@H]2CC[C@@H](C(F)(F)F)C2)cc1,0.1